## Calculated conformers (gas phase, atoms numbered as in the SMILES, hydrogens last, ±0.1 kcal/mol)

### C=CC/C=C/[C@H]1CO1

conformer	shape	energy above the lowest (kcal/mol)
1	C1-C2-C3-C4 -117°; C2-C3-C4-C5 -117°; C4-C5-C6-C7 -69°	0.00
2	C1-C2-C3-C4 116°; C2-C3-C4-C5 -11°; C4-C5-C6-C7 -72°	0.02
3	C1-C2-C3-C4 -118°; C2-C3-C4-C5 12°; C4-C5-C6-C7 -72°	0.02
4	C1-C2-C3-C4 -11°; C2-C3-C4-C5 118°; C4-C5-C6-C7 -70°	0.08
5	C1-C2-C3-C4 122°; C2-C3-C4-C5 -120°; C4-C5-C6-C7 -73°	0.30

### C=CC/C=C\[C@H]1CO1

conformer	shape	energy above the lowest (kcal/mol)
1	C1-C2-C3-C4 -13°; C2-C3-C4-C5 112°; C4-C5-C6-C7 150°	0.00
2	C1-C2-C3-C4 12°; C2-C3-C4-C5 -111°; C4-C5-C6-C7 55°	1.10
3	C1-C2-C3-C4 11°; C2-C3-C4-C5 -115°; C4-C5-C6-C7 -95°	1.58
4	C1-C2-C3-C4 -117°; C2-C3-C4-C5 -113°; C4-C5-C6-C7 85°	1.74
5	C1-C2-C3-C4 117°; C2-C3-C4-C5 117°; C4-C5-C6-C7 87°	1.77

### C=CC[C@H](N)c1ccc(F)cc1

conformer	shape	energy above the lowest (kcal/mol)
1	C1-C2-C3-C4 113°; C2-C3-C4-N5 -64°; C3-C4-N5-H19 173°; C3-C4-C6-C7 82°	0.00
2	C1-C2-C3-C4 117°; C2-C3-C4-N5 -179°; C3-C4-N5-H19 177°; C3-C4-C6-C7 -105°	0.74
3	C1-C2-C3-C4 -110°; C2-C3-C4-N5 -60°; C3-C4-N5-H19 -176°; C3-C4-C6-C7 -101°	1.00
4	C1-C2-C3-C4 -115°; C2-C3-C4-N5 -175°; C3-C4-N5-H19 60°; C3-C4-C6-C7 73°	1.05
5	C1-C2-C3-C4 116°; C2-C3-C4-N5 -176°; C3-C4-N5-H19 -60°; C3-C4-C6-C7 67°	1.81

### COC(=O)NCC(F)(F)F

conformer	shape	energy above the lowest (kcal/mol)
1	C1-O2-C3-O4 0°; O2-C3-N5-C6 -173°; C3-N5-C6-C7 101°; N5-C6-C7-F8 -61°	0.00
2	C1-O2-C3-O4 -1°; O2-C3-N5-C6 -12°; C3-N5-C6-C7 -91°; N5-C6-C7-F8 60°	1.53

### C=C(Br)/C=C/S

conformer	shape	energy above the lowest (kcal/mol)
1	C1-C2-C4-C5 180°; C4-C5-S6-H11 0°	0.00
2	C1-C2-C4-C5 -180°; C4-C5-S6-H11 179°	0.11
3	C1-C2-C4-C5 39°; C4-C5-S6-H11 3°	2.59
4	C1-C2-C4-C5 38°; C4-C5-S6-H11 -157°	2.75

### O=C(O)CC[C@H](O)[C@H]1CO1

conformer	shape	energy above the lowest (kcal/mol)
1	O1-C2-O3-H11 0°; O1-C2-C4-C5 -7°; C2-C4-C5-C6 -72°; C4-C5-C6-O7 -61°; C5-C6-O7-H17 -167°; hydrogen bond O7-H···O10 2.23 Å	0.00
2	O1-C2-O3-H11 2°; O1-C2-C4-C5 21°; C2-C4-C5-C6 82°; C4-C5-C6-O7 63°; C5-C6-O7-H17 -170°; hydrogen bond O7-H···O10 2.22 Å	0.18
3	O1-C2-O3-H11 -1°; O1-C2-C4-C5 -11°; C2-C4-C5-C6 71°; C4-C5-C6-O7 -84°; C5-C6-O7-H17 36°; hydrogen bond O7-H···O1 1.86 Å	1.49
4	O1-C2-O3-H11 0°; O1-C2-C4-C5 91°; C2-C4-C5-C6 -177°; C4-C5-C6-O7 -60°; C5-C6-O7-H17 -167°; hydrogen bond O7-H···O10 2.22 Å	1.62
5	O1-C2-O3-H11 1°; O1-C2-C4-C5 142°; C2-C4-C5-C6 -64°; C4-C5-C6-O7 -63°; C5-C6-O7-H17 -170°	1.68